Computed tautomeric equilibria (gas phase, 298.15 K, ±0.6 kcal/mol)

tautomer A: tautomer B; ΔH (A to B) (kcal/mol); ΔG (A to B) (kcal/mol); B at equilibrium (%)
C#Cc1ccc(SC)cc1C(C)=O: C#Cc1ccc(SC)cc1C(=C)O; 11.5; 11.7; <1
C#Cc1ccc([N+](=O)[O-])cc1NC(C)=O: C#Cc1ccc([N+](=O)[O-])cc1N=C(C)O; 10.4; 11.0; <1
C#Cc1ccc([N+](=O)[O-])cc1NC(C)=O: C#Cc1ccc([N+](=O)[O-])cc1NC(=C)O; 23.6; 24.2; <1
C=Cc1cc(C#N)ccc1NC(C)=O: C=Cc1cc(C#N)ccc1NC(=C)O; 22.7; 23.3; <1
C=Cc1cc(C#N)ccc1NC(C)=O: CC=C1C=C(C#N)C=CC1=NC(C)=O; 24.9; 24.1; <1
C=Cc1cc(C#N)ccc1NC(C)=O: C=C(O)N=C1C=CC(C#N)=CC1=CC; 41.3; 41.4; <1
C=Cc1cc(C#N)ccc1NC(C)=O: C=Cc1cc(C#N)ccc1N=C(C)O; 7.9; 8.3; <1
C=Cc1cc(O)ccc1Cc1ccccc1: C=CC1=C(Cc2ccccc2)C=CC(=O)C1; 15.2; 14.7; <1
C=Cc1cc(S)ccc1Cc1ccccc1: C=CC1=C(Cc2ccccc2)C=CC(=S)C1; 22.0; 22.4; <1
C=Cc1ccc(C(C)C)c(S)c1: C=CC1=CC(=S)C(C(C)C)C=C1; 21.5; 22.0; <1